## Calculated vibrations (gas phase, harmonic)

### CC(C)(C)[C@H]1C[C@@H](C(N)=O)CCC1=O, C11H19NO2

Harmonic vibrations (cm^-1): 18, 46, 86, 104, 123, 140, 168, 203, 229, 246, 256, 272, 287, 299, 324, 336, 368, 401, 432, 452, 486, 520, 592, 598, 628, 721, 748, 774, 793, 841, 887, 916, 944, 950, 954, 962, 998, 1012, 1036, 1056, 1077, 1085, 1095, 1118, 1134, 1167, 1224, 1230, 1259, 1273, 1287, 1291, 1313, 1332, 1348, 1360, 1377, 1392, 1399, 1403, 1428, 1433, 1481, 1486, 1493, 1497, 1503, 1511, 1513, 1520, 1533, 1626, 1765, 1771, 2977, 3012, 3023, 3027, 3031, 3036, 3048, 3053, 3092, 3097, 3098, 3099, 3106, 3116, 3121, 3142, 3147, 3610, 3754
Zero-point energy: 763 kJ/mol
Entropy at 298.15 K (vibrations below 60 cm^-1 counted as 60): 509.7 J/(mol K)
Rotational constants (GHz): 1.097, 0.444, 0.371

### CC(=O)N[C@H]1Cc2onnc2C[C@H]1[C@@H](O)[C@@H]1CCNCCCN1, C15H25N5O3

Harmonic vibrations (cm^-1): 8, 28, 39, 50, 53, 69, 83, 106, 122, 149, 178, 197, 210, 243, 256, 271, 277, 286, 302, 313, 317, 353, 382, 411, 433, 455, 478, 483, 491, 549, 551, 562, 588, 605, 619, 636, 657, 670, 680, 696, 722, 735, 772, 795, 821, 829, 867, 872, 885, 903, 918, 958, 970, 1003, 1006, 1013, 1017, 1021, 1032, 1060, 1061, 1083, 1098, 1113, 1131, 1134, 1152, 1159, 1179, 1191, 1200, 1202, 1212, 1228, 1244, 1256, 1266, 1275, 1287, 1293, 1301, 1319, 1337, 1341, 1346, 1357, 1359, 1372, 1377, 1379, 1393, 1401, 1404, 1412, 1420, 1423, 1428, 1447, 1466, 1478, 1481, 1482, 1490, 1490, 1494, 1499, 1501, 1508, 1516, 1518, 1550, 1671, 1737, 2930, 2966, 2992, 3011, 3021, 3049, 3051, 3057, 3058, 3061, 3064, 3066, 3074, 3078, 3080, 3096, 3107, 3110, 3122, 3144, 3146, 3503, 3570, 3625, 3686
Zero-point energy: 1090 kJ/mol
Entropy at 298.15 K (vibrations below 60 cm^-1 counted as 60): 637.1 J/(mol K)
Rotational constants (GHz): 0.329, 0.168, 0.127